Enthalpies of homolysis of COC(=O)c1cccc2ccc(NC(C)=O)cc12 (calculated, gas phase, 298.15 K, from a machine-learned potential, ±0.7 kcal/mol)

bond	radicals formed	enthalpy of homolysis (kcal/mol)
C-N	COC(=O)c1cccc2ccc([NH])cc12 + C[C]=O	82.3
C-O	[CH3] + CC(=O)Nc1ccc2cccc(C([O])=O)c2c1	86.4
C-C	COC(=O)c1cccc2ccc(N[C]=O)cc12 + [CH3]	88.0
N-H	COC(=O)c1cccc2ccc([N]C(C)=O)cc12 + [H]	96.2
C-O	C[O] + CC(=O)Nc1ccc2cccc([C]=O)c2c1	98.2
C-H	[CH2]OC(=O)c1cccc2ccc(NC(C)=O)cc12 + [H]	99.0
C-H	[CH2]C(=O)Nc1ccc2cccc(C(=O)OC)c2c1 + [H]	99.3
C-C	CO[C]=O + CC(=O)Nc1ccc2ccc[c]c2c1	106.5
C-N	COC(=O)c1cccc2cc[c]cc12 + CC([NH])=O	110.6
C-H	COC(=O)c1cccc2ccc(NC(C)=O)[c]c12 + [H]	112.4
C-H	COC(=O)c1[c]ccc2ccc(NC(C)=O)cc12 + [H]	112.8
C-H	COC(=O)c1cc[c]c2ccc(NC(C)=O)cc12 + [H]	113.0
C-H	COC(=O)c1cccc2[c]cc(NC(C)=O)cc12 + [H]	113.1
C-H	COC(=O)c1c[c]cc2ccc(NC(C)=O)cc12 + [H]	113.3
C-H	COC(=O)c1cccc2c[c]c(NC(C)=O)cc12 + [H]	113.4